## Electron affinities of radicals (computed, gas phase, 298.15 K, ±2 kJ/mol)

{"radical": "CN(C)CCCCC[NH]", "anion": "CN(C)CCCCC[NH-]", "electron_affinity_kj_per_mol": 87}
{"radical": "CN(C)CCC[CH]C=O", "anion": "CN(C)CCC[CH-]C=O", "electron_affinity_kj_per_mol": 175}
{"radical": "CN(C)CCCC[S]", "anion": "CN(C)CCCC[S-]", "electron_affinity_kj_per_mol": 199}